**Computed electron affinities of radicals (isolated molecules, 298.15 K, ±0.02 eV)**

radical	anion	electron affinity (eV)
CC(C)C[N]S(C)(=O)=O	CC(C)C[N-]S(C)(=O)=O	2.895
[CH2]S(=O)(=O)NCC(C)C	[CH2-]S(=O)(=O)NCC(C)C	2.142